**Conformers, calculated (isolated molecules, atoms numbered as in the SMILES, hydrogens last, from a machine-learned potential, ±0.4 kJ/mol)**

CC(=O)ON1CC1:

conformer  shape                                 energy above the lowest (kJ/mol)
1          C1-C2-O4-N5 -174°; C2-O4-N5-C6 -149°  0.0
2          C1-C2-O4-N5 0°; C2-O4-N5-C6 149°      6.4

Fc1ccc([C@H]2C=C[C@@H](c3cccs3)C=C2)cc1:

conformer  shape                                  energy above the lowest (kJ/mol)
1          C4-C5-C6-C7 -63°; C8-C9-C10-C11 -118°  0.0
2          C4-C5-C6-C7 134°; C8-C9-C10-C11 95°    2.0

Fc1ccc([C@H]2C=C[C@H](c3cccs3)C=C2)cc1:

conformer  shape                                 energy above the lowest (kJ/mol)
1          C4-C5-C6-C7 -63°; C8-C9-C10-C11 117°  0.0
2          C4-C5-C6-C7 -74°; C8-C9-C10-C11 -89°  2.6

C=CCCSCC(C)=O:

conformer  shape                                                                                     energy above the lowest (kJ/mol)
1          C1-C2-C3-C4 -115°; C2-C3-C4-S5 178°; C3-C4-S5-C6 64°; C4-S5-C6-C7 60°; S5-C6-C7-C8 81°    0.0
2          C1-C2-C3-C4 111°; C2-C3-C4-S5 173°; C3-C4-S5-C6 60°; C4-S5-C6-C7 59°; S5-C6-C7-C8 79°     0.2
3          C1-C2-C3-C4 -1°; C2-C3-C4-S5 -173°; C3-C4-S5-C6 -63°; C4-S5-C6-C7 -61°; S5-C6-C7-C8 -81°  2.9
4          C1-C2-C3-C4 116°; C2-C3-C4-S5 177°; C3-C4-S5-C6 180°; C4-S5-C6-C7 67°; S5-C6-C7-C8 81°    3.2
5          C1-C2-C3-C4 118°; C2-C3-C4-S5 -71°; C3-C4-S5-C6 122°; C4-S5-C6-C7 -64°; S5-C6-C7-C8 -80°  3.4

Oc1csc(C2CC2)n1:

conformer  shape                                 energy above the lowest (kJ/mol)
1          H10-O1-C2-C3 180°; S4-C5-C6-C7 -152°  0.0
2          H10-O1-C2-C3 0°; S4-C5-C6-C7 146°     12.0

CS[C@@H]1CCC(=O)N1:

conformer  shape              energy above the lowest (kJ/mol)
1          C1-S2-C3-C4 56°    0.0
2          C1-S2-C3-C4 60°    2.1
3          C1-S2-C3-C4 -77°   2.7
4          C1-S2-C3-C4 -170°  6.3